Electron affinities of radicals, calculated (isolated molecules, 298.15 K, from a machine-learned potential, ±0.7 kcal/mol)

{"radical": "[CH2]C(=O)Nc1ccc(C(C)(C)C)cc1C(C)(C)C", "anion": "[CH2-]C(=O)Nc1ccc(C(C)(C)C)cc1C(C)(C)C", "electron_affinity_kcal_per_mol": 44.5}
{"radical": "CC(=O)[N]c1ccc(C(C)(C)C)cc1C(C)(C)C", "anion": "CC(=O)[N-]c1ccc(C(C)(C)C)cc1C(C)(C)C", "electron_affinity_kcal_per_mol": 60.6}